# Bond strengths (computed, gas phase, 298.15 K, ±0.6 kcal/mol)

## C(#CCc1ccccc1)Cc1ccccc1

| bond | radicals formed | bond dissociation enthalpy (kcal/mol) |
| --- | --- | --- |
| C-C | [C]#CCc1ccccc1 + benzyl radical ([CH2]c1ccccc1) | 112.6 |
| C-C | [CH2]C#CCc1ccccc1 + phenyl radical ([c]1ccccc1) | 91.3 |
| C-H | C(#CCc1ccccc1)[CH]c1ccccc1 + hydrogen atom ([H]) | 79.0 |
| C-H | C(#CCc1ccccc1)Cc1[c]cccc1 + hydrogen atom ([H]) | 112.4 |
| C-H | C(#CCc1ccccc1)Cc1c[c]ccc1 + hydrogen atom ([H]) | 112.5 |
| C-H | C(#CCc1ccccc1)Cc1cc[c]cc1 + hydrogen atom ([H]) | 113.0 |

## C#Cc1cc(C(=O)O)c(Cc2ccccc2)o1

| bond | radicals formed | bond dissociation enthalpy (kcal/mol) |
| --- | --- | --- |
| C-C | [C]#C + O=C(O)c1c[c]oc1Cc1ccccc1 | 147.1 |
| C-C | C#Cc1c[c]c(Cc2ccccc2)o1 + O=[C]O | 115.6 |
| C-O | C#Cc1cc([C]=O)c(Cc2ccccc2)o1 + hydroxyl radical ([OH]) | 109.8 |
| C-C | C#Cc1cc(C(=O)O)[c]o1 + benzyl radical ([CH2]c1ccccc1) | 102.9 |
| C-C | C#Cc1cc(C(=O)O)c([CH2])o1 + phenyl radical ([c]1ccccc1) | 86.6 |
| C-H | [C]#Cc1cc(C(=O)O)c(Cc2ccccc2)o1 + hydrogen atom ([H]) | 125.4 |
| C-H | C#Cc1[c]c(C(=O)O)c(Cc2ccccc2)o1 + hydrogen atom ([H]) | 121.5 |
| O-H | C#Cc1cc(C([O])=O)c(Cc2ccccc2)o1 + hydrogen atom ([H]) | 110.2 |
| C-H | C#Cc1cc(C(=O)O)c([CH]c2ccccc2)o1 + hydrogen atom ([H]) | 77.8 |
| C-H | C#Cc1cc(C(=O)O)c(Cc2[c]cccc2)o1 + hydrogen atom ([H]) | 112.9 |
| C-H | C#Cc1cc(C(=O)O)c(Cc2c[c]ccc2)o1 + hydrogen atom ([H]) | 112.5 |
| C-H | C#Cc1cc(C(=O)O)c(Cc2cc[c]cc2)o1 + hydrogen atom ([H]) | 112.8 |